**Computed proton affinities of NN=Cc1cccs1 (gas phase, 298.15 K, machine-learned potential, ±0.02 eV)**

{"ion_formed": "N[NH+]=Cc1cccs1", "atom": "N", "proton_affinity_ev": 9.619}
{"ion_formed": "[NH3+]N=Cc1cccs1", "atom": "N", "proton_affinity_ev": 9.104}